## Computed geometry (isolated molecules, Å, at the energy minimum)

### C=C[C@@]1(C(N)=O)[C@@H](/N=C/c2ccn[nH]2)SCN[C@@]1(C)C(C)C, C15H23N5OS

45
C15H23N5OS
H -1.7708 -3.0638 0.3267
C -1.8670 5.5525 -2.2939
C 0.8964 0.6371 -0.6572
H -1.8247 3.8718 -3.7731
C 0.7077 -2.4089 -1.0379
H -1.9389 1.1007 1.1866
H 0.7666 0.1810 -1.6403
H -0.3219 1.7019 -2.6036
H -1.7816 -3.5116 2.0278
N -2.2336 0.4820 0.4529
N 2.1556 -1.6495 0.7621
H 4.0575 -0.9823 0.2870
H 0.9887 -1.7464 -1.8507
H 0.3483 -4.6565 2.1949
C -1.3057 -0.2171 -0.2522
C 0.1186 -0.2706 0.3508
H 0.2733 -4.6291 0.4400
C 0.0944 0.2252 1.7799
H 0.3638 -2.2860 2.3690
C -1.5575 4.2850 -2.8171
H -3.0931 0.6825 -0.0280
C -0.2280 2.3509 -1.7301
C 0.6818 1.2996 2.3094
H -1.9311 -1.8251 1.5653
H 3.0605 -1.4446 -1.0908
C 3.0489 -0.9581 -0.1195
H 1.7431 -4.0913 1.2672
H 1.2905 1.9739 1.7306
H -0.5038 -0.3877 2.4443
C -0.8248 3.6682 -1.8194
C 0.0880 -2.6804 1.3864
H -2.4267 6.3512 -2.7477
C 0.7502 -1.7397 0.3385
N 0.3544 1.9830 -0.6558
C -1.4343 -2.7605 1.3183
N -0.7444 4.5609 -0.8066
C 0.6571 -4.0982 1.3111
O -1.5692 -0.7176 -1.3310
H -0.2639 4.4191 0.0640
H 2.1992 -1.2315 1.6848
S 2.6755 0.8216 -0.3441
N -1.3666 5.7148 -1.0693
H 1.4027 -3.2465 -1.0299
H -0.2903 -2.7696 -1.2627
H 0.5551 1.5097 3.3633

Rotational constants (GHz): 0.522, 0.168, 0.152

### C=C[C@@]1(C(N)=O)[C@@H](/N=C/c2ccn[nH]2)SCN[C@]1(C)C(C)C, C15H23N5OS

45
C15H23N5OS
C -2.7551 -2.4812 1.9776
H 0.6089 1.4923 -4.3547
C -3.6231 -4.0821 3.2204
H -0.1280 2.6388 -3.2391
C 0.8224 -1.0933 -0.0153
C -2.2708 -1.5594 0.9695
C 0.7251 0.8194 -2.3219
C 0.8395 0.8480 1.6606
O 0.1887 -1.7556 -0.8202
N 0.3982 2.6855 -0.7269
H 0.7325 3.1032 0.1333
N 1.9053 -1.6074 0.6216
H -3.8413 -4.1270 0.9926
H -2.0205 -1.5086 3.6908
N -2.5196 -2.2849 3.2945
H -1.3352 3.8225 -0.7205
H -4.1229 -4.9564 3.5987
C 2.0488 0.9585 2.2195
H 1.3839 -0.6984 -3.6943
H 2.9749 0.7164 1.7178
N -3.0369 -3.2412 4.0724
C -1.0339 2.7788 -0.7815
H 2.6860 0.3269 -3.1086
H 2.0343 -0.9560 -2.0912
C 0.6938 1.9411 -3.3644
H -2.5130 -1.7840 -0.0702
H 1.6166 2.5201 -3.3412
C -1.1226 0.3232 0.2482
H 2.1301 1.3173 3.2361
H 2.8616 2.1133 -1.6125
H 2.2118 -1.1891 1.4802
C 1.7729 -0.1904 -2.8127
C 0.4388 0.3741 0.2735
C -3.4796 -3.6557 1.8886
C 2.4996 1.5912 -0.7294
H 2.0382 -2.5976 0.5062
H 2.7130 2.2189 0.1313
H -1.4479 -0.0352 -0.7289
N -1.5776 -0.5460 1.3142
H 3.0509 0.6582 -0.6298
H -1.3974 2.3716 -1.7217
S -1.9043 1.9246 0.5704
H -0.2412 0.3143 -2.3304
C 0.9983 1.3558 -0.8774
H -0.0030 1.1354 2.2749

Rotational constants (GHz): 0.479, 0.167, 0.158

### C=C[C@@]1(C(N)=O)[C@@H](/N=C\c2ccn[nH]2)SCN[C@@]1(C)C(C)C, C15H23N5OS

45
C15H23N5OS
H -1.6269 -1.1138 2.7793
N 1.1293 -4.4615 2.3690
H 2.1410 1.8160 2.3151
C -1.3606 -1.0729 -2.1197
H 1.1811 -1.3728 0.5411
S -0.1906 -2.1451 -1.1736
N -0.8082 0.1712 -2.5433
H 1.5174 2.3616 0.0822
C 0.2350 2.3148 -2.2188
H 3.8869 -0.6336 -1.3889
C 1.7005 1.0564 1.6850
H -0.9216 1.9749 1.3005
H -2.3170 3.2436 -1.9271
C 0.9873 -4.1271 3.6503
H 3.2225 -0.0942 0.1171
H -1.6272 -1.6716 -2.9874
C -1.4154 2.4802 0.4776
C 1.9735 -0.0121 -1.5166
C 0.7662 0.4096 -0.6033
H 0.3615 -3.5870 0.6997
H -0.8414 3.3701 0.2138
H -3.5990 2.3150 -1.1684
O 1.9371 -0.0772 -2.7318
H -2.7646 1.6672 -2.5877
H -2.2459 -0.9287 -1.5074
C 1.3382 1.3532 0.4351
C -2.6337 2.2326 -1.6685
H -0.0492 -2.4482 4.7035
N 3.0896 -0.3746 -0.8363
H 1.2006 2.0927 -2.6623
H -0.0239 0.0021 -3.1608
C -0.3578 1.1013 -1.4906
C 0.2331 -2.9530 3.7968
C 0.3055 -0.9176 0.0680
N 0.5028 -3.4914 1.6939
C -1.6373 1.5598 -0.7196
H 1.4255 -4.7476 4.4123
H 1.5526 0.0815 2.1295
C -0.8519 -1.4014 2.0727
H -2.3882 2.8237 0.8321
H -2.1102 0.6660 -0.3220
C -0.0670 -2.5596 2.5028
H 0.3410 3.1686 -1.5525
N -0.7502 -0.6701 1.0309
H -0.4404 2.5990 -3.0218

Rotational constants (GHz): 0.447, 0.200, 0.190

### C=C[C@@]1(C(N)=O)C[C@@H]2C[C@H](C(C)=O)O[C@]2(CN)C1, C13H20N2O3

38
C13H20N2O3
C -2.8532 -2.2762 0.6108
C -1.5062 0.2993 -0.0335
H -1.5009 -1.8602 -1.7830
H 2.7074 -0.4527 0.1662
H 2.2594 1.2011 -2.0161
H -1.7340 -0.3523 -2.6747
C -1.2653 -0.4085 1.3119
H 2.3287 -1.0671 -1.4526
H -0.2674 -2.0728 -3.7448
H -1.7046 -2.2821 2.3436
C 3.3115 2.4674 0.0435
C 1.8804 2.0236 -0.1023
H -3.2855 -3.2426 0.8268
C -0.9887 -0.9822 -2.1747
H 0.5480 -1.4547 1.9807
H -2.5132 0.1271 -0.4112
C 0.2635 -0.6549 1.2970
H -3.1941 -1.7807 -0.2865
H 0.5085 -2.0426 -0.3529
H 0.7810 0.2493 1.6166
N 0.0873 -1.4244 -3.0560
C -0.4220 -0.1975 -1.0052
C -1.6355 0.4389 2.5387
H -1.3364 2.2528 3.3658
H 3.4485 2.9838 0.9881
C 1.9619 -0.4595 -0.6296
H -0.5752 2.0796 1.8209
H 0.4479 -0.6258 -3.5618
H 3.9974 1.6249 -0.0350
O 0.9900 2.5022 0.5665
H 3.5434 3.1517 -0.7742
N -1.2045 1.7259 2.5222
C 1.6321 0.9506 -1.1554
H -1.3839 1.3744 0.0648
C -1.9681 -1.7364 1.4456
O 0.2938 0.9193 -1.5795
O -2.2572 -0.0228 3.4792
C 0.6052 -0.9757 -0.1600

Rotational constants (GHz): 0.565, 0.408, 0.276